Distorted molecules, calculated forces (eV/Å, ±0.009) and positions (Å). Atoms in the order of the SMILES, hydrogens last

CC(=O)[C@H](C=O)/C=C/C1CCC1

Energy above the relaxed shape: 2.406 eV

atom	Fx (eV/Å)	Fy (eV/Å)	Fz (eV/Å)	x (Å)	y (Å)	z (Å)
C1	3.254	-1.768	4.504	0.094	3.687	1.356
C2	-2.817	-2.629	3.259	-0.728	2.506	1.611
O3	1.766	1.658	-3.994	-1.151	2.109	2.758
C4	-2.431	-2.173	7.967	-1.137	1.669	0.349
C5	-3.459	1.795	-1.641	-2.632	1.592	0.382
O6	1.675	-1.377	2.172	-3.302	2.083	-0.561
C7	-0.103	-2.759	2.383	-0.626	0.325	0.551
C8	-0.263	-1.660	-2.715	0.108	-0.327	-0.327
C9	0.655	3.625	3.074	0.510	-1.815	-0.373
C10	-2.099	-0.354	-3.583	2.065	-1.979	-0.582
C11	1.133	-3.680	0.934	1.616	-3.263	-1.312
C12	0.503	2.545	-3.124	0.193	-2.776	-1.456
H13	-0.763	0.768	-0.366	1.061	3.274	0.975
H14	-1.129	2.134	-2.144	-0.401	4.364	0.794
H15	-0.522	-0.324	-1.737	0.363	4.108	2.399
H16	2.233	3.282	-6.427	-0.882	2.148	-0.420
H17	1.348	0.123	-1.027	-3.231	1.224	1.294
H18	0.660	1.469	-2.045	-0.949	-0.243	1.542
H19	0.182	0.373	0.385	0.282	0.121	-1.314
H20	0.318	-0.690	0.249	0.187	-2.157	0.605
H21	-0.442	-0.481	1.902	2.462	-1.306	-1.431
H22	1.280	0.338	1.345	2.663	-2.173	0.242
H23	-0.065	1.217	-0.860	1.651	-4.151	-0.579
H24	-0.384	0.370	0.112	2.188	-3.628	-2.181
H25	-0.265	-0.940	1.207	0.183	-2.154	-2.434
H26	-0.263	-0.862	0.170	-0.725	-3.314	-1.418

CS(=O)(=O)c1cccc(CN)c1

Energy above the relaxed shape: 5.181 eV

atom	Fx (eV/Å)	Fy (eV/Å)	Fz (eV/Å)	x (Å)	y (Å)	z (Å)
C1	-3.643	-0.824	-4.935	-3.117	-0.974	1.105
S2	6.161	-4.643	0.526	-2.446	-1.288	-0.526
O3	-1.571	0.493	0.235	-3.209	-0.972	-1.681
O4	-2.831	3.340	0.358	-1.732	-2.652	-0.501
C5	1.657	1.318	0.670	-1.060	-0.205	-0.493
C6	3.858	0.252	0.979	-1.226	1.039	-1.073
C7	-14.420	1.250	-6.653	0.041	1.933	-0.961
C8	9.425	-2.817	4.425	1.062	1.656	-0.371
C9	-9.750	-4.314	-0.882	1.434	0.433	0.138
C10	4.416	2.900	3.512	2.517	-0.114	0.783
N11	2.130	-4.177	-4.206	3.735	0.448	0.157
C12	1.205	2.053	-0.913	0.206	-0.544	0.138
H13	0.018	-0.409	1.093	-4.009	-1.591	1.000
H14	2.669	-1.027	2.834	-2.468	-1.096	1.845
H15	-0.540	2.091	0.183	-3.471	-0.004	1.016
H16	0.077	0.805	-0.210	-2.136	1.193	-1.624
H17	0.638	0.465	0.338	-0.168	2.826	-1.531
H18	2.046	2.147	-0.009	1.841	2.311	-0.406
H19	-0.543	-0.247	0.001	2.638	0.404	1.765
H20	0.419	-1.941	-0.398	2.356	-1.100	1.086
H21	0.474	2.546	3.931	3.732	-0.189	-0.952
H22	-2.293	0.522	-0.831	4.665	0.098	0.605
H23	0.398	0.216	-0.045	0.252	-1.556	0.537